Tautomers, computed (gas phase, 298.15 K, ±0.4 kcal/mol)

| tautomer A | tautomer B | ΔH (A to B) (kcal/mol) | ΔG (A to B) (kcal/mol) |
| --- | --- | --- | --- |
| COCNC(=O)CC#N | COCNC(O)=CC#N | 14.8 | 15.3 |
| COCNC(=O)CC#N | COCN=C(O)CC#N | 13.1 | 13.5 |
| COCNC(=O)CCO | COCNC(O)=CCO | 23.9 | 23.8 |
| COCNC(=O)CCO | COCN=C(O)CCO | 12.5 | 12.5 |
| COCNC(=O)COC | COC=C(O)NCOC | 25.6 | 25.5 |
| COCNC(=O)COC | COCN=C(O)COC | 15.6 | 16.3 |
| CS(=O)CNC(=O)CN | CS(=O)CN=C(O)CN | 10.9 | 11.6 |
| CS(=O)CNC(=O)CN | CS(=O)CNC(O)=CN | 22.7 | 23.5 |
| CS(=O)CNC(=O)CN | CS(=O)CNC(O)C=N | 25.0 | 25.7 |
| CSCC(=O)NCCN | CSCC(O)=NCCN | 12.7 | 13.7 |
| CSCC(=O)NCCN | CSC=C(O)NCCN | 20.4 | 20.6 |
| CSCC(=O)NCCl | CSCC(O)=NCCl | 14.9 | 15.1 |
| CSCC(=O)NCCl | CSC=C(O)NCCl | 18.4 | 18.5 |
| CSCC(=O)NCO | CSC=C(O)NCO | 21.1 | 20.7 |
| CSCC(=O)NCO | CSCC(O)=NCO | 15.9 | 15.8 |
| CSCNC(=O)CBr | CSCNC(O)=CBr | 23.7 | 23.8 |
| CSCNC(=O)CBr | CSCN=C(O)CBr | 13.2 | 13.7 |